Calculated geometry and vibrations of NC(=O)[C@H]1CC[C@@H](C2CC2)C1=O, C9H13NO2 (gas phase, Å, at the energy minimum)

25
NC(=O)[C@H]1CC[C@@H](C2CC2)C1=O C9H13NO2
C 0.582 0.241 0.811
H 4.059 1.061 -0.486
H -1.378 -2.263 1.964
C -0.791 -1.683 -0.088
H -0.647 -3.614 0.993
O 1.315 -0.413 1.516
C 2.138 1.678 -0.543
O 2.145 2.134 -1.668
H -0.053 -2.012 -0.809
C -1.153 -2.662 0.987
C -0.947 0.743 -0.949
H -0.365 0.396 -1.807
H -2.998 -1.793 0.100
H -1.085 2.553 0.228
H -1.988 0.811 -1.257
H 1.087 2.285 1.198
C 0.874 1.663 0.328
N 3.237 1.183 0.077
C -0.746 -0.218 0.224
C -2.122 -2.382 -0.129
H -2.272 -3.146 -0.876
H 3.111 0.601 0.889
C -0.375 2.072 -0.446
H -0.131 2.758 -1.251
H -1.498 0.008 0.992

Harmonic vibrations (cm^-1): 35, 59, 61, 130, 141, 208, 251, 303, 333, 401, 409, 470, 496, 515, 578, 607, 621, 665, 715, 764, 791, 830, 866, 889, 904, 931, 967, 992, 993, 1052, 1067, 1074, 1088, 1131, 1132, 1137, 1164, 1196, 1200, 1219, 1230, 1257, 1277, 1292, 1309, 1344, 1353, 1366, 1438, 1476, 1487, 1507, 1521, 1634, 1770, 1781, 2992, 3046, 3059, 3078, 3118, 3141, 3144, 3151, 3156, 3231, 3245, 3556, 3700
Zero-point energy: 557 kJ/mol
Entropy at 298.15 K (vibrations below 60 cm^-1 counted as 60): 442.6 J/(mol K)
Rotational constants (GHz): 1.798, 0.613, 0.526